# Calculated electron affinities of radicals (isolated molecules, 298.15 K, ±2 kJ/mol)

radical: anion | electron affinity (kJ/mol)
CC(C)C1CO[C](C=O)C1: CC(C)C1CO[C-](C=O)C1 | 109
C=Cc1ccoc1[N]N: C=Cc1ccoc1[N-]N | 112
C=Cc1ccoc1N[NH]: C=Cc1ccoc1N[NH-] | 80
COCC(C)[CH]C(=O)OC: COCC(C)[CH-]C(=O)OC | 169
[CH2]C(=O)OC(CC#N)Cc1ccc(N)cc1: [CH2-]C(=O)OC(CC#N)Cc1ccc(N)cc1 | 205
CC(=O)OC(CC#N)Cc1ccc([NH])cc1: CC(=O)OC(CC#N)Cc1ccc([NH-])cc1 | 191
C[N]c1cccc(C(=O)Nc2c[nH]cn2)c1: C[N-]c1cccc(C(=O)Nc2c[nH]cn2)c1 | 185
CNc1cccc(C(=O)[N]c2c[nH]cn2)c1: CNc1cccc(C(=O)[N-]c2c[nH]cn2)c1 | 247
CNc1cccc(C(=O)NC2=C[N]C=N2)c1: CNc1cccc(C(=O)Nc2c[n-]cn2)c1 | 241
C=CCC=CC=N[CH]C(C)=O: C=CCC=CC=N[CH-]C(C)=O | 197
[CH2]C(=O)CN=CC=CCC=C: C=CCC=CC=NCC([CH2-])=O | 195
CC[N]S(=O)(=O)C[N+](=O)[O-]: CC[N-]S(=O)(=O)C[N+](=O)[O-] | 349
[CH2]C(=O)OC1CO1: [CH2-]C(=O)OC1CO1 | 201